Computed conformers (gas phase, atoms numbered as in the SMILES, hydrogens last, from a machine-learned potential, ±0.004 eV)

CC[C@@H]1C[C@@H]2[C@H](/C=N\c3nnsc3Br)OCC[C@@H]2S[C@H]1C(N)=O:

conformer: shape | ΔE (eV)
- 1: C1-C2-C3-C4 -165°; C5-C6-C7-N8 61°; C7-N8-C9-N10 52°; S19-C20-C21-N22 -20°; C20-C21-N22-H41 -175° | 0.000
- 2: C1-C2-C3-C4 65°; C5-C6-C7-N8 54°; C7-N8-C9-N10 56°; S19-C20-C21-N22 50°; C20-C21-N22-H41 -16°; C2 on C3 equatorial; C6 on C5 equatorial; C17 on C18 axial; C21 on C20 equatorial; C4 on C5 axial; C7 on C6 equatorial; S19 on C18 equatorial | 0.001
- 3: C1-C2-C3-C4 66°; C5-C6-C7-N8 90°; C7-N8-C9-N10 -24°; S19-C20-C21-N22 51°; C20-C21-N22-H41 -16°; C2 on C3 equatorial; C6 on C5 equatorial; C17 on C18 axial; C21 on C20 equatorial; C4 on C5 axial; C7 on C6 equatorial; S19 on C18 equatorial | 0.020
- 4: C1-C2-C3-C4 -173°; C5-C6-C7-N8 55°; C7-N8-C9-N10 59°; S19-C20-C21-N22 -93°; C20-C21-N22-H41 15°; C2 on C3 equatorial; C6 on C5 equatorial; C17 on C18 axial; C21 on C20 equatorial; C4 on C5 axial; C7 on C6 equatorial; S19 on C18 equatorial | 0.124

CC(=O)[C@@H]1C[C@@H]1/C=C\OC(F)(F)F:

- 1: C1-C2-C4-C5 -163°; C5-C6-C7-C8 151°; C7-C8-O9-C10 -177°; C8-O9-C10-F11 180° | 0.000
- 2: C1-C2-C4-C5 -161°; C5-C6-C7-C8 150°; C7-C8-O9-C10 -166°; C8-O9-C10-F11 -180° | 0.001

CC(=O)[C@@H]1C[C@H]1/C=C/OC(F)(F)F:

- 1: C1-C2-C4-C5 -147°; C5-C6-C7-C8 -28°; C7-C8-O9-C10 -173°; C8-O9-C10-F11 59° | 0.000
- 2: C1-C2-C4-C5 -148°; C5-C6-C7-C8 -28°; C7-C8-O9-C10 178°; C8-O9-C10-F11 -60° | 0.001
- 3: C1-C2-C4-C5 -147°; C5-C6-C7-C8 -25°; C7-C8-O9-C10 -154°; C8-O9-C10-F11 61° | 0.003
- 4: C1-C2-C4-C5 -148°; C5-C6-C7-C8 148°; C7-C8-O9-C10 176°; C8-O9-C10-F11 61° | 0.084

CC(=O)[C@@H]1C[C@H]1/C=C\OC(F)(F)F:

- 1: C1-C2-C4-C5 -154°; C5-C6-C7-C8 -152°; C7-C8-O9-C10 -163°; C8-O9-C10-F11 -60° | 0.000
- 2: C1-C2-C4-C5 -157°; C5-C6-C7-C8 121°; C7-C8-O9-C10 -174°; C8-O9-C10-F11 59° | 0.044
- 3: C1-C2-C4-C5 -154°; C5-C6-C7-C8 120°; C7-C8-O9-C10 -160°; C8-O9-C10-F11 59° | 0.045
- 4: C1-C2-C4-C5 -149°; C5-C6-C7-C8 35°; C7-C8-O9-C10 -178°; C8-O9-C10-F11 -60° | 0.052
- 5: C1-C2-C4-C5 -146°; C5-C6-C7-C8 -39°; C7-C8-O9-C10 179°; C8-O9-C10-F11 179° | 0.069

ClCC=C=Cc1cccs1:

- 1: Cl1-C2-C3-C4 118°; C4-C5-C6-C7 180° | 0.000
- 2: Cl1-C2-C3-C4 121°; C4-C5-C6-C7 179° | 0.004
- 3: Cl1-C2-C3-C4 -115°; C4-C5-C6-C7 -9° | 0.035
- 4: Cl1-C2-C3-C4 117°; C4-C5-C6-C7 0° | 0.044

CO[C@@H]1Nc2nnncc2[C@@H]1Cl:

- 1: C1-O2-C3-N4 54° | 0.000
- 2: C1-O2-C3-N4 -146° | 0.023
- 3: C1-O2-C3-N4 -74° | 0.036
- 4: C1-O2-C3-N4 -169° | 0.081
- 5: C1-O2-C3-N4 -70° | 0.119